# Geometry (calculated, isolated molecules, Å, at the energy minimum)

## [SiH3][C@@H]1CC[C@@H](S)C1, C5H12SSi

Rotational constants (GHz): 3.668, 0.981, 0.909

19
[SiH3][C@@H]1CC[C@@H](S)C1 C5H12SSi
Si 0.2115 -1.0591 2.2539
C 0.0676 -0.7187 0.4246
C 1.3229 -0.0140 -0.1644
C 0.7943 1.1701 -0.9990
C -0.6809 0.8592 -1.2547
S -0.7706 -0.2744 -2.6785
C -1.1109 0.1985 0.0534
H 1.3698 -1.9337 2.5315
H -1.0089 -1.7054 2.7818
H 0.4110 0.2239 2.9641
H -0.0694 -1.6686 -0.0951
H 1.8852 -0.7113 -0.7822
H 2.0045 0.3455 0.6081
H 1.3585 1.3282 -1.9168
H 0.8470 2.0921 -0.4186
H -1.2568 1.7516 -1.4893
H -2.0797 -0.5364 -2.5926
H -1.2400 0.9912 0.7982
H -2.0552 -0.3389 -0.0245

## [SiH3][C@@H]1CC[C@@H](c2cccs2)C1, C9H14SSi

Rotational constants (GHz): 1.640, 0.469, 0.452

25
[SiH3][C@@H]1CC[C@@H](c2cccs2)C1 C9H14SSi
Si -0.0681 -3.2286 0.5591
C -0.0549 -1.4141 0.1212
C -0.1506 -1.1386 -1.4004
C 0.7650 0.0801 -1.6727
C 1.1851 0.6127 -0.2959
C 0.2046 1.6044 0.2617
C -1.0616 1.9103 -0.1569
C -1.7120 2.8702 0.6700
C -0.9283 3.2790 1.7081
S 0.5973 2.5000 1.6819
C 1.2177 -0.6723 0.5519
H -1.3119 -3.8748 0.0896
H 0.0446 -3.4267 2.0196
H 1.0808 -3.8893 -0.0995
H -0.9028 -0.9325 0.6166
H -1.1826 -0.9503 -1.6934
H 0.1905 -1.9942 -1.9862
H 0.2835 0.8445 -2.2798
H 1.6583 -0.2403 -2.2079
H 2.1716 1.0773 -0.3379
H -1.5187 1.4658 -1.0284
H -2.7113 3.2393 0.4981
H -1.1585 3.9977 2.4756
H 2.1092 -1.2470 0.2833
H 1.2533 -0.4727 1.6223

## [SiH3][C@@H]1CC[C@H](c2cccs2)C1, C9H14SSi

Rotational constants (GHz): 2.137, 0.401, 0.382

25
[SiH3][C@@H]1CC[C@H](c2cccs2)C1 C9H14SSi
Si -2.7074 -2.0386 1.1656
C -1.8898 -0.9228 -0.0893
C -1.0056 -1.6981 -1.1138
C 0.3706 -1.0165 -1.0742
C 0.0857 0.3949 -0.5519
C 1.2818 1.1752 -0.1172
C 1.7023 2.3932 -0.5758
C 2.8786 2.8649 0.0714
C 3.3352 1.9924 1.0146
S 2.3405 0.6008 1.1186
C -0.9475 0.1162 0.5456
H -3.4659 -1.2558 2.1642
H -3.6284 -2.9894 0.5077
H -1.6555 -2.8087 1.8651
H -2.6713 -0.3877 -0.6347
H -0.9199 -2.7608 -0.8817
H -1.4439 -1.6295 -2.1086
H 1.0236 -1.5255 -0.3617
H 0.8767 -1.0144 -2.0385
H -0.4027 0.9705 -1.3445
H 1.1800 2.9329 -1.3522
H 3.3593 3.8042 -0.1529
H 4.1967 2.0895 1.6528
H -1.4676 1.0136 0.8781
H -0.4254 -0.3005 1.4132

## [SiH3][C@@H]1CC[C@H](c2ccncc2)C1, C10H15NSi

Rotational constants (GHz): 2.243, 0.364, 0.350

27
[SiH3][C@@H]1CC[C@H](c2ccncc2)C1 C10H15NSi
Si 1.6443 -3.2249 -0.9415
C 0.8111 -2.0871 0.2840
C -0.7375 -2.2493 0.3042
C -1.3109 -0.8214 0.2463
C -0.1540 0.0869 0.6769
C -0.3377 1.5369 0.3356
C -0.3502 2.5171 1.3226
C -0.5235 3.8499 0.9666
N -0.6802 4.2689 -0.2901
C -0.6661 3.3248 -1.2364
C -0.5032 1.9709 -0.9798
C 1.0462 -0.5925 0.0083
H 1.3945 -4.6390 -0.5926
H 1.0774 -2.9610 -2.2823
H 3.1040 -2.9972 -0.9897
H 1.1985 -2.3102 1.2817
H -1.1071 -2.8423 -0.5340
H -1.0500 -2.7632 1.2118
H -1.5915 -0.5695 -0.7776
H -2.1967 -0.6929 0.8668
H -0.0277 0.0027 1.7605
H -0.2265 2.2490 2.3635
H -0.5370 4.6182 1.7291
H -0.7919 3.6725 -2.2537
H -0.5057 1.2701 -1.8040
H 1.0188 -0.3811 -1.0651
H 2.0027 -0.2362 0.3888

## [SiH3]C1CCCC1 (silylcyclopentane), C5H12Si

Rotational constants (GHz): 6.067, 1.777, 1.487

18
[SiH3]C1CCCC1 C5H12Si
Si -0.2516 2.4003 -0.0153
C 0.3463 0.6342 -0.1197
C -0.4287 -0.2464 -1.1088
C -0.0165 -1.6815 -0.7397
C 0.3900 -1.6289 0.7529
C 0.2049 -0.1636 1.1838
H -0.1122 3.0867 -1.3171
H 0.5148 3.1584 0.9961
H -1.6795 2.4083 0.3720
H 1.4034 0.6370 -0.4111
H -0.2265 -0.0026 -2.1509
H -1.5017 -0.1146 -0.9433
H 0.8310 -1.9916 -1.3499
H -0.8202 -2.3923 -0.9237
H -0.2007 -2.3081 1.3651
H 1.4338 -1.9189 0.8687
H 0.9139 0.1421 1.9522
H -0.8004 -0.0185 1.5886